Bond strengths (computed, isolated molecules, 298.15 K, some bonds left out, ±0.5 kcal/mol):

**COCC=CN(C)C**

| bond | radicals formed | bond dissociation enthalpy (kcal/mol) |
| --- | --- | --- |
| C-O | [CH3] + CN(C)C=CC[O] | 83.7 |
| C-O | C[O] + [CH2]C=CN(C)C | 69.5 |
| C-C | [CH2]OC + [CH]=CN(C)C | 98.5 |
| C-N | [CH]=CCOC + C[N]C | 96.3 |
| C-N | C[N]C=CCOC + [CH3] | 67.9 |
| C-H | [CH2]OCC=CN(C)C + [H] | 95.8 |
| C-H | CO[CH]C=CN(C)C + [H] | 81.3 |
| C-H | COC[C]=CN(C)C + [H] | 110.6 |
| C-H | COCC=[C]N(C)C + [H] | 107.1 |
| C-H | [CH2]N(C)C=CCOC + [H] | 90.9 |

**COCC=CO**

| bond | radicals formed | bond dissociation enthalpy (kcal/mol) |
| --- | --- | --- |
| C-O | [CH3] + [O]CC=CO | 82.7 |
| C-O | C[O] + [CH2]C=CO | 71.8 |
| C-C | [CH2]OC + [CH]=CO | 101.2 |
| C-O | [CH]=CCOC + [OH] | 112.4 |
| C-H | [CH2]OCC=CO + [H] | 97.4 |
| C-H | CO[CH]C=CO + [H] | 80.9 |
| C-H | COC[C]=CO + [H] | 113.2 |
| C-H | COCC=[C]O + [H] | 111.1 |
| O-H | COCC=C[O] + [H] | 86.6 |

**COCC=CP(C)C**

| bond | radicals formed | bond dissociation enthalpy (kcal/mol) |
| --- | --- | --- |
| C-O | [CH3] + CP(C)C=CC[O] | 84.3 |
| C-O | C[O] + [CH2]C=CP(C)C | 70.2 |
| C-C | [CH2]OC + [CH]=CP(C)C | 96.1 |
| C-P | [CH]=CCOC + C[P]C | 85.0 |
| C-P | COCC=C[P]C + [CH3] | 70.0 |
| C-H | [CH2]OCC=CP(C)C + [H] | 96.5 |
| C-H | CO[CH]C=CP(C)C + [H] | 79.9 |
| C-H | COC[C]=CP(C)C + [H] | 107.9 |
| C-H | COCC=[C]P(C)C + [H] | 102.2 |
| C-H | [CH2]P(C)C=CCOC + [H] | 97.7 |

**COCC=CSC**

| bond | radicals formed | bond dissociation enthalpy (kcal/mol) |
| --- | --- | --- |
| C-O | [CH3] + CSC=CC[O] | 83.6 |
| C-O | C[O] + [CH2]C=CSC | 67.2 |
| C-C | [CH2]OC + [CH]=CSC | 97.5 |
| C-S | [CH]=CCOC + C[S] | 85.2 |
| C-S | COCC=C[S] + [CH3] | 66.5 |
| C-H | [CH2]OCC=CSC + [H] | 96.1 |
| C-H | CO[CH]C=CSC + [H] | 78.5 |
| C-H | COC[C]=CSC + [H] | 109.2 |
| C-H | COCC=[C]SC + [H] | 103.1 |
| C-H | [CH2]SC=CCOC + [H] | 94.0 |

**COOC=CC#N**

| bond | radicals formed | bond dissociation enthalpy (kcal/mol) |
| --- | --- | --- |
| C-O | [CH3] + N#CC=CO[O] | 72.6 |
| O-O | C[O] + N#CC=C[O] | 15.9 |
| C-O | CO[O] + [CH]=CC#N | 85.5 |
| C-C | [CH]=COOC + [C]#N | 135.7 |
| C-H | COOC=[C]C#N + [H] | 109.6 |

**COOC=CC(N)=O**

| bond | radicals formed | bond dissociation enthalpy (kcal/mol) |
| --- | --- | --- |
| C-O | [CH3] + NC(=O)C=CO[O] | 71.3 |
| O-O | C[O] + NC(=O)C=C[O] | 15.4 |
| C-O | CO[O] + [CH]=CC(N)=O | 83.7 |
| C-C | [CH]=COOC + N[C]=O | 103.7 |
| C-N | COOC=C[C]=O + [NH2] | 97.1 |
| C-H | COOC=[C]C(N)=O + [H] | 113.3 |
| N-H | COOC=CC([NH])=O + [H] | 111.3 |

**CP(C)(=O)C=CC(=O)O**

| bond | radicals formed | bond dissociation enthalpy (kcal/mol) |
| --- | --- | --- |
| C-P | [CH3] + C[P](=O)C=CC(=O)O | 84.9 |
| C-P | C[P](C)=O + [CH]=CC(=O)O | 96.0 |
| C-C | [CH]=CP(C)(C)=O + O=[C]O | 102.7 |
| C-O | CP(C)(=O)C=C[C]=O + [OH] | 104.8 |
| C-H | [CH2]P(C)(=O)C=CC(=O)O + [H] | 103.1 |
| C-H | CP(C)(=O)[C]=CC(=O)O + [H] | 104.1 |
| C-H | CP(C)(=O)C=[C]C(=O)O + [H] | 108.1 |
| O-H | CP(C)(=O)C=CC([O])=O + [H] | 110.2 |

**CP(C)(=O)C=CCO**

| bond | radicals formed | bond dissociation enthalpy (kcal/mol) |
| --- | --- | --- |
| C-P | [CH3] + C[P](=O)C=CCO | 86.7 |
| C-P | C[P](C)=O + [CH]=CCO | 99.1 |
| C-C | [CH]=CP(C)(C)=O + [CH2]O | 100.0 |
| C-O | [CH2]C=CP(C)(C)=O + [OH] | 81.8 |
| C-H | CP(C)(=O)[C]=CCO + [H] | 105.1 |
| C-H | CP(C)(=O)C=[C]CO + [H] | 105.0 |
| C-H | CP(C)(=O)C=C[CH]O + [H] | 72.4 |
| O-H | CP(C)(=O)C=CC[O] + [H] | 107.5 |